## Calculated geometry (isolated molecules, Å, at the energy minimum)

### ClC/N=C\C=C\Oc1ccccc1, C10H10ClNO

23
C10H10ClNO
Cl 3.22 0.30 0.94
C 2.56 -0.80 2.20
N 2.44 -2.16 1.75
C 1.51 -2.42 0.90
C 0.57 -1.51 0.29
C -0.31 -2.00 -0.60
O -1.25 -1.32 -1.29
C -1.30 0.06 -1.09
C -2.33 0.59 -0.34
C -2.41 1.97 -0.18
C -1.46 2.80 -0.77
C -0.43 2.25 -1.52
C -0.34 0.87 -1.69
H 1.61 -0.37 2.52
H 3.28 -0.76 3.02
H 1.43 -3.47 0.60
H 0.59 -0.46 0.52
H -0.34 -3.05 -0.86
H -3.06 -0.08 0.10
H -3.22 2.39 0.40
H -1.53 3.87 -0.64
H 0.31 2.89 -1.97
H 0.46 0.42 -2.27

Rotational constants (GHz): 1.056, 0.424, 0.343

### CC(C)(C)COC(=S)Cc1ccncc1, C12H17NOS

32
C12H17NOS
C -0.20 3.01 0.40
C -0.15 1.86 1.40
C -0.01 2.41 2.81
C -1.42 1.01 1.29
C 1.07 0.99 1.14
O 0.97 0.44 -0.18
C 1.89 -0.42 -0.58
S 3.21 -0.89 0.26
C 1.52 -0.96 -1.94
C 0.33 -1.88 -1.81
C 0.50 -3.19 -1.37
C -0.63 -4.00 -1.23
N -1.87 -3.59 -1.49
C -2.02 -2.34 -1.92
C -0.96 -1.45 -2.09
H 0.70 3.63 0.47
H -1.07 3.64 0.59
H -0.27 2.64 -0.62
H 0.02 1.60 3.55
H 0.89 3.00 2.92
H -0.86 3.05 3.05
H -1.54 0.60 0.29
H -1.39 0.18 2.00
H -2.29 1.62 1.52
H 2.00 1.57 1.20
H 1.14 0.17 1.85
H 2.38 -1.49 -2.35
H 1.27 -0.12 -2.59
H 1.48 -3.57 -1.13
H -0.52 -5.02 -0.88
H -3.03 -2.02 -2.13
H -1.14 -0.45 -2.44

Rotational constants (GHz): 0.721, 0.351, 0.273